# Bonds broken and formed (computed, isolated molecules, 298.15 K, bond dissociation enthalpies in kJ/mol, ±2 kJ/mol)

COC(=O)CNC(=O)NCC(F)(F)F + O -> O=C(O)CNC(=O)NCC(F)(F)F + CO
Broken: C-O in COC(=O)CNC(=O)NCC(F)(F)F 428, O-H in O 496
Formed: C-O in O=C(O)CNC(=O)NCC(F)(F)F 465, O-H in CO 438
ΔH = 924 - 903 = 21 kJ/mol

O=CCOC(=O)c1cccc(S)c1 + ClCl -> O=CCl + O=C(OCCl)c1cccc(S)c1
Broken: C-C in O=CCOC(=O)c1cccc(S)c1 337, Cl-Cl in ClCl 242
Formed: C-Cl in O=CCl 347, C-Cl in O=C(OCCl)c1cccc(S)c1 338
ΔH = 579 - 685 = -106 kJ/mol

COC(=O)c1coc(C(F)(F)F)n1 + O -> OC(F)(F)F + COC(=O)c1cocn1
Broken: C-C in COC(=O)c1coc(C(F)(F)F)n1 463, O-H in O 496
Formed: C-O in OC(F)(F)F 480, C-H in COC(=O)c1cocn1 500
ΔH = 959 - 980 = -21 kJ/mol

CP(C)C1(NS(=O)(=O)c2ccnnn2)CCCCC1 + Cl -> CP(C)C1(NS(=O)(=O)c2ccnnn2)CCCC(Cl)C1 + [H][H]
Broken: C-H in CP(C)C1(NS(=O)(=O)c2ccnnn2)CCCCC1 413, Cl-H in Cl 431
Formed: C-Cl in CP(C)C1(NS(=O)(=O)c2ccnnn2)CCCC(Cl)C1 356, H-H in [H][H] 435
ΔH = 844 - 791 = 53 kJ/mol

CSc1cccc(C(=O)OCS)c1 + Cl -> CSc1cccc(C(=O)OC(S)Cl)c1 + [H][H]
Broken: C-H in CSc1cccc(C(=O)OCS)c1 406, Cl-H in Cl 431
Formed: C-Cl in CSc1cccc(C(=O)OC(S)Cl)c1 324, H-H in [H][H] 435
ΔH = 837 - 759 = 78 kJ/mol

C#CCC(C)CSC + BrBr -> CBr + C#CCC(Br)CSC
Broken: C-C in C#CCC(C)CSC 372, Br-Br in BrBr 192
Formed: C-Br in CBr 294, C-Br in C#CCC(Br)CSC 293
ΔH = 564 - 587 = -23 kJ/mol